Electron affinities of radicals (computed, isolated molecules, 298.15 K, from a machine-learned potential, ±0.02 eV)

radical	anion	electron affinity (eV)
CN(CF)C(=O)[CH]S(C)(=O)=O	CN(CF)C(=O)[CH-]S(C)(=O)=O	3.233
[CH2]S(=O)(=O)CC(=O)N(C)CF	[CH2-]S(=O)(=O)CC(=O)N(C)CF	2.620
CO[C](NC(=O)c1ccccc1)S(C)(=O)=O	CO[C-](NC(=O)c1ccccc1)S(C)(=O)=O	2.083
COC([N]C(=O)c1ccccc1)S(C)(=O)=O	COC([N-]C(=O)c1ccccc1)S(C)(=O)=O	3.805
C#CCC1C=C([CH]C(=O)O)C1	C#CCC1C=C([CH-]C(=O)O)C1	1.993
C#CCC1C=C(CC([O])=O)C1	C#CCC1C=C(CC(=O)[O-])C1	3.614
CCc1nc([S])cs1	CCc1nc([S-])cs1	2.324
[C]#CC1OC1Cc1ccccc1	[C-]#CC1OC1Cc1ccccc1	3.481
[NH]c1ccc(C=CCS)cc1	[NH-]c1ccc(C=CCS)cc1	1.967
Nc1ccc(C=CC[S])cc1	Nc1ccc(C=CC[S-])cc1	2.215